Conformers, calculated (isolated molecules, atoms numbered as in the SMILES, hydrogens last, machine-learned potential, ±0.1 kcal/mol):

C=C[C@H](N/C=C\[S@@](C)=O)C(F)(F)F

conformer: shape, relative energy (kcal/mol)
1: C1-C2-C3-N4 -9°; C2-C3-N4-C5 119°; C3-N4-C5-C6 -167°; C5-C6-S7-C8 -85°; C2-C3-C10-F11 -55°; hydrogen bond N4-H···O9 1.90 Å, 0.00
2: C1-C2-C3-N4 -121°; C2-C3-N4-C5 84°; C3-N4-C5-C6 -159°; C5-C6-S7-C8 -89°; C2-C3-C10-F11 -175°; hydrogen bond N4-H···O9 1.88 Å, 1.55
3: C1-C2-C3-N4 -130°; C2-C3-N4-C5 144°; C3-N4-C5-C6 -172°; C5-C6-S7-C8 -87°; C2-C3-C10-F11 59°; hydrogen bond N4-H···O9 1.89 Å, 1.69
4: C1-C2-C3-N4 -18°; C2-C3-N4-C5 -63°; C3-N4-C5-C6 -162°; C5-C6-S7-C8 -95°; C2-C3-C10-F11 61°; hydrogen bond N4-H···O9 1.88 Å, 1.85
5: C1-C2-C3-N4 124°; C2-C3-N4-C5 -56°; C3-N4-C5-C6 -161°; C5-C6-S7-C8 -95°; C2-C3-C10-F11 62°; hydrogen bond N4-H···O9 1.89 Å, 2.57

C=C[C@H](N/C=C/[S@@](C)=O)C(F)F

1: C1-C2-C3-N4 -13°; C2-C3-N4-C5 159°; C3-N4-C5-C6 153°; C5-C6-S7-C8 -114°; C2-C3-C10-F11 61°, 0.00
2: C1-C2-C3-N4 -115°; C2-C3-N4-C5 75°; C3-N4-C5-C6 -154°; C5-C6-S7-C8 -118°; C2-C3-C10-F11 -56°, 0.26
3: C1-C2-C3-N4 -126°; C2-C3-N4-C5 54°; C3-N4-C5-C6 152°; C5-C6-S7-C8 -115°; C2-C3-C10-F11 -67°, 0.30
4: C1-C2-C3-N4 -13°; C2-C3-N4-C5 -67°; C3-N4-C5-C6 -156°; C5-C6-S7-C8 -119°; C2-C3-C10-F11 -58°, 0.70
5: C1-C2-C3-N4 -13°; C2-C3-N4-C5 146°; C3-N4-C5-C6 -9°; C5-C6-S7-C8 -115°; C2-C3-C10-F11 69°, 0.82

C=C[C@H](N/C=C\[S@@](C)=O)C(F)F

1: C1-C2-C3-N4 -2°; C2-C3-N4-C5 99°; C3-N4-C5-C6 -161°; C5-C6-S7-C8 -88°; C2-C3-C10-F11 -171°; hydrogen bond N4-H···O9 1.90 Å, 0.00
2: C1-C2-C3-N4 -8°; C2-C3-N4-C5 122°; C3-N4-C5-C6 -166°; C5-C6-S7-C8 -88°; C2-C3-C10-F11 -173°; hydrogen bond N4-H···O9 1.90 Å, 0.10
3: C1-C2-C3-N4 1°; C2-C3-N4-C5 91°; C3-N4-C5-C6 -160°; C5-C6-S7-C8 -86°; C2-C3-C10-F11 -169°; hydrogen bond N4-H···O9 1.93 Å, 0.94
4: C1-C2-C3-N4 -129°; C2-C3-N4-C5 151°; C3-N4-C5-C6 -165°; C5-C6-S7-C8 -89°; C2-C3-C10-F11 -63°; hydrogen bond N4-H···O9 1.89 Å, 2.04
5: C1-C2-C3-N4 -16°; C2-C3-N4-C5 -55°; C3-N4-C5-C6 165°; C5-C6-S7-C8 -133°; C2-C3-C10-F11 -60°; hydrogen bond N4-H···O9 1.95 Å, 3.11

C=C[C@H](N/C=C\[S@](C)=O)C(N)=O

1: C1-C2-C3-N4 -8°; C2-C3-N4-C5 159°; C3-N4-C5-C6 150°; C5-C6-S7-C8 88°; C2-C3-C10-N11 113°; hydrogen bond N4-H···O9 1.98 Å; hydrogen bond N11-H···O9 2.03 Å, 0.00
2: C1-C2-C3-N4 -133°; C2-C3-N4-C5 167°; C3-N4-C5-C6 149°; C5-C6-S7-C8 87°; C2-C3-C10-N11 98°; hydrogen bond N4-H···O9 1.97 Å; hydrogen bond N11-H···O9 2.04 Å, 1.81
3: C1-C2-C3-N4 -22°; C2-C3-N4-C5 -63°; C3-N4-C5-C6 -147°; C5-C6-S7-C8 146°; C2-C3-C10-N11 150°; hydrogen bond N4-H···O9 2.10 Å; hydrogen bond N11-H···O9 2.03 Å, 2.84
4: C1-C2-C3-N4 -129°; C2-C3-N4-C5 53°; C3-N4-C5-C6 155°; C5-C6-S7-C8 96°; C2-C3-C10-N11 90°; hydrogen bond N4-H···O9 1.88 Å, 4.81

C=C[C@H](N/C=C\[S@@](C)=O)C(N)=O

1: C1-C2-C3-N4 -9°; C2-C3-N4-C5 158°; C3-N4-C5-C6 148°; C5-C6-S7-C8 -143°; C2-C3-C10-N11 115°; hydrogen bond N4-H···O9 2.09 Å; hydrogen bond N11-H···O9 2.00 Å, 0.00
2: C1-C2-C3-N4 -21°; C2-C3-N4-C5 -63°; C3-N4-C5-C6 -149°; C5-C6-S7-C8 -87°; C2-C3-C10-N11 151°; hydrogen bond N4-H···O9 1.98 Å; hydrogen bond N11-H···O9 2.05 Å, 0.03
3: C1-C2-C3-N4 129°; C2-C3-N4-C5 -50°; C3-N4-C5-C6 -151°; C5-C6-S7-C8 -87°; C2-C3-C10-N11 129°; hydrogen bond N4-H···O9 1.98 Å; hydrogen bond N11-H···O9 2.04 Å, 1.04
4: C1-C2-C3-N4 -89°; C2-C3-N4-C5 -46°; C3-N4-C5-C6 -150°; C5-C6-S7-C8 -86°; C2-C3-C10-N11 141°; hydrogen bond N4-H···O9 1.98 Å; hydrogen bond N11-H···O9 2.00 Å, 1.97

C=C[C@H](N/C=C/[S@@](C)=O)[C@H]1CO1

1: C1-C2-C3-N4 -140°; C2-C3-N4-C5 73°; C3-N4-C5-C6 -14°; C5-C6-S7-C8 128°; C2-C3-C10-C11 81°; hydrogen bond N4-H···O12 2.15 Å, 0.00
2: C1-C2-C3-N4 -126°; C2-C3-N4-C5 60°; C3-N4-C5-C6 152°; C5-C6-S7-C8 -114°; C2-C3-C10-C11 85°, 0.65
3: C1-C2-C3-N4 -120°; C2-C3-N4-C5 71°; C3-N4-C5-C6 12°; C5-C6-S7-C8 -115°; C2-C3-C10-C11 -19°, 0.66
4: C1-C2-C3-N4 -111°; C2-C3-N4-C5 68°; C3-N4-C5-C6 -156°; C5-C6-S7-C8 -118°; C2-C3-C10-C11 -20°, 1.46
5: C1-C2-C3-N4 -5°; C2-C3-N4-C5 83°; C3-N4-C5-C6 -159°; C5-C6-S7-C8 -117°; C2-C3-C10-C11 -137°, 2.56